**Proton affinities (computed, gas phase, 298.15 K, ±1.9 kJ/mol)**

**CC(=O)OCC#CCO**

ion formed: atom, proton affinity (kJ/mol)
CC(=[OH+])OCC#CCO: O, 838.9
CC(=O)OCC#CC[OH2+]: O, 829.0

**C=CCCCCCS**

C=CCCCCC[SH2+]: S, 823.6

**ONCc1nnno1**

ONCc1[nH+]nno1: N, 829.9
O[NH2+]Cc1nnno1: N, 827.8
ONCc1n[nH+]no1: N, 776.3
ONCc1nn[nH+]o1: N, 734.7

**CS(=O)(=O)CCCCS**

CS(=O)(=[OH+])CCCCS: O, 858.6
CS(=O)(=O)CCCC[SH2+]: S, 845.2

**CCCC=CCSC**

CCCC=CC[SH+]C: S, 853.3

**CSCCCC(C)=O**

C[SH+]CCCC(C)=O: S, 881.3
CSCCCC(C)=[OH+]: O, 880.9

**C=CNc1ccco1**

C=C[NH2+]c1ccco1: N, 851.3

**isopropyloxirane (CC(C)C1CO1)**

CC(C)C1C[OH+]1: O, 808.0

**COc1cnsc1**

COc1c[nH+]sc1: N, 887.2
C[OH+]c1cnsc1: O, 740.9

**C=CN(C)C**

C=C[NH+](C)C: N, 916.0